Heats of reaction, calculated (isolated molecules, 298.15 K, ±4 kJ/mol):

reaction: heat of reaction (kJ/mol) | Gibbs energy of reaction (kJ/mol) | log10 K
CC(C)c1cc(C(C)(C)C)nc(C(C)(O)O)c1 -> CC(=O)c1cc(C(C)C)cc(C(C)(C)C)n1 + O (water): 20 | -31 | 5.4
CC(=O)c1cc(C(C)C)cc(C)n1 + CC(C)C (isobutane) -> CC(=O)c1cc(C(C)C)cc(C(C)(C)C)n1 + C (methane): -18 | -5 | 0.9
CC(=O)c1cc(C(C)CCl)cc(C(C)(C)C)n1 + Cl (hydrogen chloride) -> CC(=O)c1cc(C(C)C)cc(C(C)(C)C)n1 + ClCl (chlorine): 119 | 115 | -20.2
CC(C)c1cc(C(=O)CCl)nc(C(C)(C)C)c1 + Cl (hydrogen chloride) -> CC(=O)c1cc(C(C)C)cc(C(C)(C)C)n1 + ClCl (chlorine): 103 | 100 | -17.5
CC(=O)c1cc(C(C)C)c([N+](=O)[O-])c(C(C)(C)C)n1 + O (water) -> CC(=O)c1cc(C(C)C)cc(C(C)(C)C)n1 + O[N+](=O)[O-] (nitric acid): 92 | 84 | -14.8
COC(C)(O)c1cc(C(C)C)cc(C(C)(C)C)n1 -> CC(=O)c1cc(C(C)C)cc(C(C)(C)C)n1 + CO (methanol): 38 | -19 | 3.4
CC(=NO)c1cc(C(C)C)cc(C(C)(C)C)n1 + O (water) -> CC(=O)c1cc(C(C)C)cc(C(C)(C)C)n1 + NO (hydroxylamine): 45 | 38 | -6.7
CC(=O)c1cc(C(C)C)c(Cl)c(C(C)(C)C)n1 + Cl (hydrogen chloride) -> CC(=O)c1cc(C(C)C)cc(C(C)(C)C)n1 + ClCl (chlorine): 101 | 97 | -17.0
CC(=O)c1cc(C(C)C)c([N+](=O)[O-])c(C)n1 + O (water) -> CC(=O)c1cc(C(C)C)cc(C)n1 + O[N+](=O)[O-] (nitric acid): 106 | 100 | -17.5
CC(=O)c1cc(C(C)C)c(Cl)c(C)n1 + Cl (hydrogen chloride) -> CC(=O)c1cc(C(C)C)cc(C)n1 + ClCl (chlorine): 120 | 115 | -20.1
Cc1cc(C(C)C)cc(C(C)(O)O)n1 -> CC(=O)c1cc(C(C)C)cc(C)n1 + O (water): 20 | -31 | 5.5
CC (ethane) + CCc1cc(C)nc(C(C)=O)c1 -> CC(=O)c1cc(C(C)C)cc(C)n1 + C (methane): -17 | -11 | 2.0
CC(=O)c1cc(C)nc(CO)c1[N+](=O)[O-] + O (water) -> CC(=O)c1cc(C)nc(CO)c1 + O[N+](=O)[O-] (nitric acid): 91 | 85 | -14.9
Cc1cc(C(C)O)cc(CO)n1 -> CC(=O)c1cc(C)nc(CO)c1 + [H][H] (hydrogen): 58 | 21 | -3.7
CN=C(C)c1cc(C)nc(CO)c1 + O (water) -> CC(=O)c1cc(C)nc(CO)c1 + CN (methylamine): 5 | 0 | 0.1
CC(=O)c1cc(C)nc(CO)c1Cl + Cl (hydrogen chloride) -> CC(=O)c1cc(C)nc(CO)c1 + ClCl (chlorine): 105 | 102 | -17.9
CC (ethane) + Cc1cc(C=O)cc(CO)n1 -> CC(=O)c1cc(C)nc(CO)c1 + C (methane): -39 | -35 | 6.2
Cc1cc(C(=O)CCl)cc(CO)n1 + Cl (hydrogen chloride) -> CC(=O)c1cc(C)nc(CO)c1 + ClCl (chlorine): 98 | 95 | -16.7
CC(=O)c1cc(CO)nc(C)c1Cl + Cl (hydrogen chloride) -> CC(=O)c1cc(C)nc(CO)c1 + ClCl (chlorine): 103 | 100 | -17.4
CC(=O)c1cc(CO)nc(C)c1[N+](=O)[O-] + O (water) -> CC(=O)c1cc(C)nc(CO)c1 + O[N+](=O)[O-] (nitric acid): 91 | 85 | -14.8